Calculated bond lengths and angles (isolated molecules, atoms numbered as in the SMILES, hydrogens last)

CC(C)C/N=C/CC(=O)O

| bond | length (Å) |
| --- | --- |
| C1-C2 | 1.522 |
| C2-C3 | 1.523 |
| C2-C4 | 1.526 |
| C4-N5 | 1.451 |
| N5=C6 | 1.268 |
| C6-C7 | 1.497 |
| C7-C8 | 1.528 |
| C8=O9 | 1.201 |
| C8-O10 | 1.329 |

| angle | value (degrees) |
| --- | --- |
| C1-C2-C3 | 111.1 |
| C1-C2-C4 | 111.2 |
| C3-C2-C4 | 109.4 |
| C2-C4-N5 | 111.2 |
| C4-N5-C6 | 119.0 |
| N5-C6-C7 | 123.1 |
| C6-C7-C8 | 119.9 |
| C7-C8-O9 | 119.8 |
| C7-C8-O10 | 117.8 |
| O9-C8-O10 | 122.4 |

CC(C)C/N=C\CC(=O)O

| bond | length (Å) |
| --- | --- |
| C1-C2 | 1.522 |
| C2-C3 | 1.521 |
| C2-C4 | 1.521 |
| C4-N5 | 1.457 |
| N5=C6 | 1.270 |
| C6-C7 | 1.505 |
| C7-C8 | 1.504 |
| C8=O9 | 1.202 |
| C8-O10 | 1.348 |

| angle | value (degrees) |
| --- | --- |
| C1-C2-C3 | 111.2 |
| C1-C2-C4 | 110.0 |
| C3-C2-C4 | 110.8 |
| C2-C4-N5 | 111.2 |
| C4-N5-C6 | 118.1 |
| N5-C6-C7 | 125.5 |
| C6-C7-C8 | 113.2 |
| C7-C8-O9 | 126.2 |
| C7-C8-O10 | 111.0 |
| O9-C8-O10 | 122.8 |

C/[N+]([O-])=C\c1ccc(F)cc1

| bond | length (Å) |
| --- | --- |
| C1-N2 | 1.469 |
| N2-O3 | 1.273 |
| N2=C4 | 1.312 |
| C4-C5 | 1.461 |
| C5:C6 | 1.401 |
| C6:C7 | 1.387 |
| C7:C8 | 1.383 |
| C8-F9 | 1.341 |
| C8:C10 | 1.383 |
| C10:C11 | 1.389 |
| C11:C5 | 1.400 |

| angle | value (degrees) |
| --- | --- |
| C1-N2-O3 | 114.1 |
| C1-N2-C4 | 123.1 |
| O3-N2-C4 | 122.8 |
| N2-C4-C5 | 126.7 |
| C4-C5-C6 | 117.9 |
| C4-C5-C11 | 123.7 |
| C6-C5-C11 | 118.3 |
| C5-C6-C7 | 121.3 |
| C6-C7-C8 | 118.5 |
| C7-C8-F9 | 118.9 |
| C7-C8-C10 | 122.2 |
| F9-C8-C10 | 118.9 |
| C8-C10-C11 | 118.7 |
| C10-C11-C5 | 121.0 |

O=[N+]([O-])CCCN[C@H](F)c1ocnc1CSc1ncon1

| bond | length (Å) |
| --- | --- |
| O1=N2 | 1.222 |
| N2-O3 | 1.219 |
| N2-C4 | 1.498 |
| C4-C5 | 1.516 |
| C5-C6 | 1.520 |
| C6-N7 | 1.457 |
| N7-C8 | 1.403 |
| C8-F9 | 1.421 |
| C8-C10 | 1.487 |
| C10:O11 | 1.371 |
| O11:C12 | 1.347 |
| C12:N13 | 1.286 |
| N13:C14 | 1.395 |
| C14-C15 | 1.484 |
| C15-S16 | 1.819 |
| S16-C17 | 1.738 |
| C17:N18 | 1.384 |
| N18:C19 | 1.292 |
| C19:O20 | 1.323 |
| O20:N21 | 1.408 |
| C14:C10 | 1.358 |
| N21:C17 | 1.307 |

| angle | value (degrees) |
| --- | --- |
| O1-N2-O3 | 125.0 |
| O1-N2-C4 | 117.3 |
| O3-N2-C4 | 117.7 |
| N2-C4-C5 | 112.3 |
| C4-C5-C6 | 113.1 |
| C5-C6-N7 | 110.7 |
| C6-N7-C8 | 114.3 |
| N7-C8-F9 | 111.9 |
| N7-C8-C10 | 113.2 |
| F9-C8-C10 | 107.3 |
| C8-C10-O11 | 114.2 |
| C8-C10-C14 | 137.9 |
| O11-C10-C14 | 107.8 |
| C10-O11-C12 | 104.3 |

C[Si](C)(C)[C@H]1C[C@H]1/C=C/c1ccco1

| bond | length (Å) |
| --- | --- |
| C1-Si2 | 1.867 |
| Si2-C3 | 1.870 |
| Si2-C4 | 1.871 |
| Si2-C5 | 1.866 |
| C5-C6 | 1.509 |
| C6-C7 | 1.503 |
| C7-C8 | 1.468 |
| C8=C9 | 1.341 |
| C9-C10 | 1.443 |
| C10:C11 | 1.363 |
| C11:C12 | 1.430 |
| C12:C13 | 1.354 |
| C13:O14 | 1.361 |
| C7-C5 | 1.528 |
| O14:C10 | 1.365 |

| angle | value (degrees) |
| --- | --- |
| C1-Si2-C3 | 109.8 |
| C1-Si2-C4 | 110.0 |
| C1-Si2-C5 | 109.6 |
| C3-Si2-C4 | 108.4 |
| C3-Si2-C5 | 106.9 |
| C4-Si2-C5 | 112.1 |
| Si2-C5-C6 | 123.9 |
| Si2-C5-C7 | 125.0 |
| C6-C5-C7 | 59.3 |
| C5-C6-C7 | 61.0 |
| C6-C7-C8 | 119.9 |
| C6-C7-C5 | 59.7 |
| C8-C7-C5 | 120.5 |
| C7-C8-C9 | 124.1 |

C[Si](C)(C)[C@H]1C[C@H]1/C=C\c1ccco1

| bond | length (Å) |
| --- | --- |
| C1-Si2 | 1.870 |
| Si2-C3 | 1.870 |
| Si2-C4 | 1.866 |
| Si2-C5 | 1.864 |
| C5-C6 | 1.513 |
| C6-C7 | 1.495 |
| C7-C8 | 1.478 |
| C8=C9 | 1.344 |
| C9-C10 | 1.444 |
| C10:C11 | 1.367 |
| C11:C12 | 1.428 |
| C12:C13 | 1.356 |
| C13:O14 | 1.356 |
| C7-C5 | 1.530 |
| O14:C10 | 1.369 |

| angle | value (degrees) |
| --- | --- |
| C1-Si2-C3 | 108.8 |
| C1-Si2-C4 | 109.7 |
| C1-Si2-C5 | 111.7 |
| C3-Si2-C4 | 109.9 |
| C3-Si2-C5 | 107.0 |
| C4-Si2-C5 | 109.6 |
| Si2-C5-C6 | 123.2 |
| Si2-C5-C7 | 124.6 |
| C6-C5-C7 | 58.8 |
| C5-C6-C7 | 61.1 |
| C6-C7-C8 | 120.2 |
| C6-C7-C5 | 60.0 |
| C8-C7-C5 | 121.4 |
| C7-C8-C9 | 125.2 |